**Heats of reaction (computed, gas phase, 298.15 K, ±3 kJ/mol)**

reaction	type	heat of reaction (kJ/mol)	Gibbs energy of reaction (kJ/mol)
Nc1ccc2ccc(F)nc2c1 + O[N+](=O)[O-] → Nc1ccc2ccc(F)nc2c1[N+](=O)[O-] + O	nitration of the aromatic ring with nitric acid	-106.5	-99.8
Nc1ccc2ccc(F)nc2c1 + ClCl → Nc1cc(Cl)c2ccc(F)nc2c1 + Cl	chlorination of the aromatic ring	-121.5	-119.4